Calculated bond strengths of FC(F)(F)OC=CS (gas phase, 298.15 K, ±0.5 kcal/mol)

bond: radicals formed; bond dissociation enthalpy (kcal/mol)
C-F: [F] + F[C](F)OC=CS; 127.8
C-O: F[C](F)F + [O]C=CS; 69.1
C-O: [O]C(F)(F)F + [CH]=CS; 109.7
C-S: [CH]=COC(F)(F)F + [SH]; 90.0
C-H: FC(F)(F)O[C]=CS + [H]; 112.9
C-H: FC(F)(F)OC=[C]S + [H]; 107.7
S-H: FC(F)(F)OC=C[S] + [H]; 79.8